**Computed bond dissociation enthalpies (gas phase, 298.15 K, some bonds left out, machine-learned potential, ±2 kJ/mol)**

**CS(=O)(=O)N1CCOC(N)C1**

| bond | radicals formed | bond dissociation enthalpy (kJ/mol) |
| --- | --- | --- |
| C-H | [CH2]S(=O)(=O)N1CCOC(N)C1 + hydrogen atom ([H]) | 433.1 |
| N-H | CS(=O)(=O)N1CCOC([NH])C1 + hydrogen atom ([H]) | 432.6 |
| C-H | CS(=O)(=O)N1C[CH]OC(N)C1 + hydrogen atom ([H]) | 408.9 |
| C-H | CS(=O)(=O)N1[CH]C(N)OCC1 + hydrogen atom ([H]) | 408.5 |
| C-H | CS(=O)(=O)N1[CH]COC(N)C1 + hydrogen atom ([H]) | 405.8 |
| C-H | CS(=O)(=O)N1CCO[C](N)C1 + hydrogen atom ([H]) | 399.2 |
| C-N | CS(=O)(=O)N1C[CH]OCC1 + amino radical ([NH2]) | 383.4 |
| C-S | methyl radical ([CH3]) + NC1CN([S](=O)=O)CCO1 | 309.2 |
| N-S | C[S](=O)=O + NC1C[N]CCO1 | 300.4 |

**CS(=O)(=O)N1CCOC(S)C1**

| bond | radicals formed | bond dissociation enthalpy (kJ/mol) |
| --- | --- | --- |
| C-H | [CH2]S(=O)(=O)N1CCOC(S)C1 + hydrogen atom ([H]) | 433.4 |
| C-H | CS(=O)(=O)N1C[CH]OC(S)C1 + hydrogen atom ([H]) | 411.2 |
| C-H | CS(=O)(=O)N1[CH]COC(S)C1 + hydrogen atom ([H]) | 400.7 |
| C-H | CS(=O)(=O)N1CCO[C](S)C1 + hydrogen atom ([H]) | 399.5 |
| S-H | CS(=O)(=O)N1CCOC([S])C1 + hydrogen atom ([H]) | 371.1 |
| C-S | methyl radical ([CH3]) + O=[S](=O)N1CCOC(S)C1 | 311.2 |
| C-S | CS(=O)(=O)N1C[CH]OCC1 + sulfanyl radical ([SH]) | 309.0 |
| N-S | C[S](=O)=O + SC1C[N]CCO1 | 301.0 |

**CS(=O)(=O)N1CCOC([N+](=O)[O-])C1**

| bond | radicals formed | bond dissociation enthalpy (kJ/mol) |
| --- | --- | --- |
| C-H | [CH2]S(=O)(=O)N1CCOC([N+](=O)[O-])C1 + hydrogen atom ([H]) | 437.1 |
| C-H | CS(=O)(=O)N1C[CH]OC([N+](=O)[O-])C1 + hydrogen atom ([H]) | 415.0 |
| C-H | CS(=O)(=O)N1[CH]COC([N+](=O)[O-])C1 + hydrogen atom ([H]) | 400.7 |
| C-S | methyl radical ([CH3]) + O=[N+]([O-])C1CN([S](=O)=O)CCO1 | 315.2 |
| N-S | C[S](=O)=O + O=[N+]([O-])C1C[N]CCO1 | 299.0 |
| C-N | CS(=O)(=O)N1C[CH]OCC1 + O=[N+][O-] | 247.8 |

**CS(=O)(=O)N1CCOC(c2ccccc2)C1**

| bond | radicals formed | bond dissociation enthalpy (kJ/mol) |
| --- | --- | --- |
| C-H | CS(=O)(=O)N1CCOC(c2cc[c]cc2)C1 + hydrogen atom ([H]) | 472.6 |
| C-H | CS(=O)(=O)N1CCOC(c2c[c]ccc2)C1 + hydrogen atom ([H]) | 472.1 |
| C-H | CS(=O)(=O)N1CCOC(c2[c]cccc2)C1 + hydrogen atom ([H]) | 471.5 |
| C-H | [CH2]S(=O)(=O)N1CCOC(c2ccccc2)C1 + hydrogen atom ([H]) | 433.3 |
| C-C | CS(=O)(=O)N1C[CH]OCC1 + phenyl radical ([c]1ccccc1) | 428.5 |
| C-H | CS(=O)(=O)N1C[CH]OC(c2ccccc2)C1 + hydrogen atom ([H]) | 410.2 |
| C-H | CS(=O)(=O)N1[CH]C(c2ccccc2)OCC1 + hydrogen atom ([H]) | 402.5 |
| C-H | CS(=O)(=O)N1[CH]COC(c2ccccc2)C1 + hydrogen atom ([H]) | 399.9 |
| C-H | CS(=O)(=O)N1CCO[C](c2ccccc2)C1 + hydrogen atom ([H]) | 366.6 |
| C-S | methyl radical ([CH3]) + O=[S](=O)N1CCOC(c2ccccc2)C1 | 309.5 |
| N-S | C[S](=O)=O + c1ccc(C2C[N]CCO2)cc1 | 301.0 |

**CS(=O)(=O)N1CCOCC1**

| bond | radicals formed | bond dissociation enthalpy (kJ/mol) |
| --- | --- | --- |
| C-H | [CH2]S(=O)(=O)N1CCOCC1 + hydrogen atom ([H]) | 433.3 |
| C-H | CS(=O)(=O)N1C[CH]OCC1 + hydrogen atom ([H]) | 409.5 |
| C-H | CS(=O)(=O)N1[CH]COCC1 + hydrogen atom ([H]) | 399.5 |
| C-S | methyl radical ([CH3]) + O=[S](=O)N1CCOCC1 | 309.0 |
| N-S | C[S](=O)=O + C1COCC[N]1 | 300.4 |

**CSC1CN(C(C)(C)C)CCO1**

| bond | radicals formed | bond dissociation enthalpy (kJ/mol) |
| --- | --- | --- |
| C-H | [CH2]C(C)(C)N1CCOC(SC)C1 + hydrogen atom ([H]) | 421.7 |
| C-H | CSC1CN(C(C)(C)C)C[CH]O1 + hydrogen atom ([H]) | 407.5 |
| C-H | [CH2]SC1CN(C(C)(C)C)CCO1 + hydrogen atom ([H]) | 396.5 |
| C-H | CS[C]1CN(C(C)(C)C)CCO1 + hydrogen atom ([H]) | 387.6 |
| C-H | CSC1[CH]N(C(C)(C)C)CCO1 + hydrogen atom ([H]) | 383.9 |
| C-H | CSC1CN(C(C)(C)C)[CH]CO1 + hydrogen atom ([H]) | 383.7 |
| C-C | CSC1CN([C](C)C)CCO1 + methyl radical ([CH3]) | 338.2 |
| C-N | CSC1C[N]CCO1 + tert-butyl radical (C[C](C)C) | 318.1 |
| C-S | methyl radical ([CH3]) + CC(C)(C)N1CCOC([S])C1 | 306.1 |
| C-S | C[S] + CC(C)(C)N1C[CH]OCC1 | 300.0 |